Computed bond lengths and angles (gas phase, atoms numbered as in the SMILES, hydrogens last)

**NCC(=O)C(=O)COC(F)(F)F**

bond	length (Å)
N1-C2	1.444
C2-C3	1.511
C3=O4	1.211
C3-C5	1.531
C5=O6	1.204
C5-C7	1.517
C7-O8	1.418
O8-C9	1.342
C9-F10	1.339
C9-F11	1.336
C9-F12	1.316

angle	value (degrees)
N1-C2-C3	115.3
C2-C3-O4	124.1
C2-C3-C5	117.0
O4-C3-C5	118.8
C3-C5-O6	121.1
C3-C5-C7	114.8
O6-C5-C7	124.1
C5-C7-O8	111.2
C7-O8-C9	114.9
O8-C9-F10	112.0
O8-C9-F11	112.7
O8-C9-F12	108.4
F10-C9-F11	106.3
F10-C9-F12	108.4

**OC[C@H]([C@H]1[C@H]2CCCCN[C@H]2CC[C@@H]1Cl)C(F)(F)F**

bond	length (Å)
O1-C2	1.414
C2-C3	1.533
C3-C4	1.543
C4-C5	1.547
C5-C6	1.540
C6-C7	1.525
C7-C8	1.535
C8-C9	1.526
C9-N10	1.463
N10-C11	1.459
C11-C12	1.532
C12-C13	1.529
C13-C14	1.522
C14-Cl15	1.808
C3-C16	1.518
C16-F17	1.342
C16-F18	1.342
C16-F19	1.338
C14-C4	1.531
C11-C5	1.539

angle	value (degrees)
O1-C2-C3	113.0
C2-C3-C4	119.4
C2-C3-C16	107.9
C4-C3-C16	111.7
C3-C4-C5	117.0
C3-C4-C14	115.3
C5-C4-C14	107.7
C4-C5-C6	113.7
C4-C5-C11	106.9
C6-C5-C11	112.4
C5-C6-C7	113.7
C6-C7-C8	114.3
C7-C8-C9	114.9
C8-C9-N10	111.5

**OC[C@H]([C@H]1[C@H]2CCCCN[C@@H]2CC[C@@H]1Cl)C(F)(F)F**

bond	length (Å)
O1-C2	1.419
C2-C3	1.530
C3-C4	1.553
C4-C5	1.544
C5-C6	1.538
C6-C7	1.532
C7-C8	1.529
C8-C9	1.521
C9-N10	1.460
N10-C11	1.464
C11-C12	1.522
C12-C13	1.523
C13-C14	1.522
C14-Cl15	1.811
C3-C16	1.513
C16-F17	1.337
C16-F18	1.345
C16-F19	1.342
C14-C4	1.535
C11-C5	1.529

angle	value (degrees)
O1-C2-C3	106.3
C2-C3-C4	109.2
C2-C3-C16	108.1
C4-C3-C16	119.9
C3-C4-C5	117.9
C3-C4-C14	114.5
C5-C4-C14	111.2
C4-C5-C6	112.4
C4-C5-C11	113.8
C6-C5-C11	114.3
C5-C6-C7	116.6
C6-C7-C8	112.9
C7-C8-C9	115.2
C8-C9-N10	112.9

**CN(C)C[C@H](N)N=O**

bond	length (Å)
C1-N2	1.454
N2-C3	1.455
N2-C4	1.455
C4-C5	1.524
C5-N6	1.421
C5-N7	1.518
N7=O8	1.205

angle	value (degrees)
C1-N2-C3	109.7
C1-N2-C4	110.7
C3-N2-C4	111.9
N2-C4-C5	112.6
C4-C5-N6	111.4
C4-C5-N7	108.9
N6-C5-N7	116.8
C5-N7-O8	113.7

**Nc1ccc(NC(=O)NCC(=O)O)cc1**

bond	length (Å)
N1-C2	1.395
C2:C3	1.396
C3:C4	1.387
C4:C5	1.393
C5-N6	1.419
N6-C7	1.374
C7=O8	1.217
C7-N9	1.380
N9-C10	1.436
C10-C11	1.514
C11=O12	1.201
C11-O13	1.346
C5:C14	1.393
C14:C15	1.387
C15:C2	1.397

angle	value (degrees)
N1-C2-C3	120.6
N1-C2-C15	120.6
C3-C2-C15	118.7
C2-C3-C4	120.6
C3-C4-C5	120.6
C4-C5-N6	120.7
C4-C5-C14	118.9
N6-C5-C14	120.3
C5-N6-C7	125.6
N6-C7-O8	122.0
N6-C7-N9	115.5
O8-C7-N9	122.5
C7-N9-C10	115.9
N9-C10-C11	112.7

**OCC/C=C/[C@H]1C[C@H]1OC(F)(F)F**

bond	length (Å)
O1-C2	1.414
C2-C3	1.526
C3-C4	1.496
C4=C5	1.336
C5-C6	1.475
C6-C7	1.517
C7-C8	1.490
C8-O9	1.415
O9-C10	1.343
C10-F11	1.336
C10-F12	1.319
C10-F13	1.337
C8-C6	1.498

angle	value (degrees)
O1-C2-C3	112.0
C2-C3-C4	110.8
C3-C4-C5	124.1
C4-C5-C6	123.6
C5-C6-C7	119.3
C5-C6-C8	119.9
C7-C6-C8	59.2
C6-C7-C8	59.7
C7-C8-O9	118.7
C7-C8-C6	61.0
O9-C8-C6	115.1
C8-O9-C10	114.8
O9-C10-F11	112.8
O9-C10-F12	108.1